Computed tautomers (isolated molecules, 298.15 K, machine-learned potential, ±0.5 kcal/mol)

tautomer A	tautomer B	ΔH (A to B) (kcal/mol)	ΔG (A to B) (kcal/mol)
CSC(CN)CC(=O)O	CSC(C=C(O)O)CN	21.8	21.1
O=C(OCCO)C(O)C(F)(F)F	O=C(C(O)OCCO)C(F)(F)F	20.5	20.8
O=C(OCCO)C(O)C(F)(F)F	OCCOC(O)=C(O)C(F)(F)F	25.6	25.9